# Effects of one substituent, computed (isolated molecules, 298.15 K, from a machine-learned potential, ±2 kJ/mol)

## Bond dissociation enthalpy

substituent	molecule	product	bond dissociation enthalpy (kJ/mol)
fluoro	CN(C)c1ccc2nc(F)[nH]c2c1	CN(C)c1ccc2c(c1)[N]C(F)=N2 + [H]	352
tert-butyl	CN(C)c1ccc2nc(C(C)(C)C)[nH]c2c1	CN(C)c1ccc2c(c1)[N]C(C(C)(C)C)=N2 + [H]	369
carbamoyl	CN(C)c1ccc2nc(C(N)=O)[nH]c2c1	CN(C)c1ccc2c(c1)[N]C(C(N)=O)=N2 + [H]	398
H	CN(C)c1ccc2nc[nH]c2c1	CN(C)c1ccc2c(c1)[N]C=N2 + [H]	372
ethyl	CCc1nc2ccc(N(C)C)cc2[nH]1	CCC1=Nc2ccc(N(C)C)cc2[N]1 + [H]	370
mercapto	CN(C)c1ccc2nc(S)[nH]c2c1	CN(C)c1ccc2c(c1)[N]C(S)=N2 + [H]	354
methylthio	CSc1nc2ccc(N(C)C)cc2[nH]1	CSC1=Nc2ccc(N(C)C)cc2[N]1 + [H]	361
hydroxymethyl	CN(C)c1ccc2nc(CO)[nH]c2c1	CN(C)c1ccc2c(c1)[N]C(CO)=N2 + [H]	370

## Proton affinity

substituent	molecule	product	proton affinity (kJ/mol)
propynyl	CC#CC(=O)C(=O)c1ccncc1	CC#CC(=[OH+])C(=O)c1ccncc1	819
H	O=CC(=O)c1ccncc1	O=C(C=[OH+])c1ccncc1	750
methylsulfonyl	CS(=O)(=O)C(=O)C(=O)c1ccncc1	CS(=O)(=O)C(=[OH+])C(=O)c1ccncc1	737
cyclopropyl	O=C(C(=O)C1CC1)c1ccncc1	O=C(C(=[OH+])C1CC1)c1ccncc1	828
dimethylphosphino	CP(C)C(=O)C(=O)c1ccncc1	CP(C)C(=[OH+])C(=O)c1ccncc1	841
amino	NC(=O)C(=O)c1ccncc1	NC(=[OH+])C(=O)c1ccncc1	832
cyclobutyl	O=C(C(=O)C1CCC1)c1ccncc1	O=C(C(=[OH+])C1CCC1)c1ccncc1	813